Effects of one substituent (computed, gas phase, 298.15 K, ±0.5 kcal/mol)

Bond dissociation enthalpy:

substituent: molecule | product | bond dissociation enthalpy (kcal/mol)
- H: Brc1cc2ccccc2[nH]1 | BrC1=Cc2ccccc2[N]1 + [H] | 89.8
- methoxy: COc1cccc2cc(Br)[nH]c12 | COc1cccc2c1[N]C(Br)=C2 + [H] | 92.1
- bromo: Brc1cc2cccc(Br)c2[nH]1 | BrC1=Cc2cccc(Br)c2[N]1 + [H] | 92.5
- cyano: N#Cc1cccc2cc(Br)[nH]c12 | N#Cc1cccc2c1[N]C(Br)=C2 + [H] | 93.9
- methylsulfonyl: CS(=O)(=O)c1cccc2cc(Br)[nH]c12 | CS(=O)(=O)c1cccc2c1[N]C(Br)=C2 + [H] | 95.9

- cyclopropyl: CC(=O)OCCCCC1CC1 | CC(=O)OC[CH]CCC1CC1 + [H] | 99.1
- bromo: CC(=O)OCCCCBr | CC(=O)OC[CH]CCBr + [H] | 99.6
- methoxycarbonyl: COC(=O)CCCCOC(C)=O | COC(=O)CC[CH]COC(C)=O + [H] | 99.8
- amino: CC(=O)OCCCCN | CC(=O)OC[CH]CCN + [H] | 100.1
- chloro: CC(=O)OCCCCCl | CC(=O)OC[CH]CCCl + [H] | 100.1

Proton affinity:

substituent: molecule | product | proton affinity (kcal/mol)
- methylsulfonyl: CCc1cnc(S(C)(=O)=O)cn1 | CCc1cnc(S(C)(=O)=O)c[nH+]1 | 208.9
- methylthio: CCc1cnc(SC)cn1 | CCc1cnc(SC)c[nH+]1 | 219.1
- methoxy: CCc1cnc(OC)cn1 | CCc1cnc(OC)c[nH+]1 | 219.8
- acetamido: CCc1cnc(NC(C)=O)cn1 | CCc1cnc(NC(C)=O)c[nH+]1 | 222.1
- dimethylamino: CCc1cnc(N(C)C)cn1 | CCc1cnc(N(C)C)c[nH+]1 | 227.1